# Calculated isomers (isolated molecules, 298.15 K)

## C9H9NOS (±0.02 eV)

{"isomer": "C#CCC[C@@H](N=O)c1cccs1", "enthalpy_above_the_lowest_of_these_ev": 3.728}
{"isomer": "C#CC[C@@H](Cc1cccs1)N=O", "enthalpy_above_the_lowest_of_these_ev": 3.686}
{"isomer": "CC#C[C@@H](Cc1cccs1)N=O", "enthalpy_above_the_lowest_of_these_ev": 3.639}
{"isomer": "CC#CC[C@@H](N=O)c1cccs1", "enthalpy_above_the_lowest_of_these_ev": 3.593}
{"isomer": "C#CCN(C=O)Cc1cccs1", "enthalpy_above_the_lowest_of_these_ev": 1.554}
{"isomer": "C[S@@](=O)[C@H](C#N)c1ccccc1", "enthalpy_above_the_lowest_of_these_ev": 0.538}
{"isomer": "N#CCSCOc1ccccc1", "enthalpy_above_the_lowest_of_these_ev": 0.406}
{"isomer": "C[S@@](=O)Cc1ccc(C#N)cc1", "enthalpy_above_the_lowest_of_these_ev": 0.377}
{"isomer": "COc1ccc(CN=C=S)cc1", "enthalpy_above_the_lowest_of_these_ev": 0.356}
{"isomer": "C[S@@](=O)c1c[nH]c2ccccc12", "enthalpy_above_the_lowest_of_these_ev": 0.167}
{"isomer": "C=C/C=C(/C(N)=O)c1cccs1", "enthalpy_above_the_lowest_of_these_ev": 0.029}
{"isomer": "CC(=O)C[C@@H](C#N)c1cccs1", "enthalpy_above_the_lowest_of_these_ev": 0.000}

## C12H19NO2S3 (±0.03 eV)

{"isomer": "C=C[C@@H](O)[C@@]12NCOC[C@@]13CC[C@H](S)[C@H]3SCS2", "enthalpy_above_the_lowest_of_these_ev": 0.276}
{"isomer": "CS[C@@]1(C=O)SCN[C@]2(C=O)CCSCCC[C@H]12", "enthalpy_above_the_lowest_of_these_ev": 0.000}

## C11H15NO3 (±0.03 eV)

{"isomer": "CO[C@@](O)(C[C@H]1CO1)c1ccc(N)cc1", "enthalpy_above_the_lowest_of_these_ev": 1.462}
{"isomer": "CC(=O)C[C@@](N)(O)COc1ccccc1", "enthalpy_above_the_lowest_of_these_ev": 0.327}
{"isomer": "CC(=O)[C@@H](O)[C@H](O)Cc1ccc(N)cc1", "enthalpy_above_the_lowest_of_these_ev": 0.000}

## C8H12ClN5O3 (±0.012 eV)

{"isomer": "N[C@@H](C[C@@H]1C[C@H](Cl)O1)c1n[nH]c(O/C=N/O)n1", "enthalpy_above_the_lowest_of_these_ev": 0.059}
{"isomer": "N[C@@H](C[C@@H]1C[C@@H](Cl)O1)c1n[nH]c(O/C=N/O)n1", "enthalpy_above_the_lowest_of_these_ev": 0.052}
{"isomer": "N[C@@H](C[C@H]1C[C@@H](Cl)O1)c1n[nH]c(O/C=N/O)n1", "enthalpy_above_the_lowest_of_these_ev": 0.036}
{"isomer": "N[C@@H](C[C@@H]1C[C@@H](Cl)O1)c1n[nH]c(O/C=N\\O)n1", "enthalpy_above_the_lowest_of_these_ev": 0.000}

## C9H9ClO3 (±0.02 eV)

{"isomer": "COc1cccc(C(=O)OCCl)c1", "enthalpy_above_the_lowest_of_these_ev": 0.391}
{"isomer": "COC(=O)c1cccc(OCCl)c1", "enthalpy_above_the_lowest_of_these_ev": 0.328}
{"isomer": "O=C(OCCl)[C@@H](O)c1ccccc1", "enthalpy_above_the_lowest_of_these_ev": 0.186}
{"isomer": "O=C(OCc1ccccc1)[C@@H](O)Cl", "enthalpy_above_the_lowest_of_these_ev": 0.091}
{"isomer": "COC(=O)OCc1ccc(Cl)cc1", "enthalpy_above_the_lowest_of_these_ev": 0.000}

## C13H12ClN (±0.011 eV)

{"isomer": "N#CC/C=C(\\c1ccc(Cl)cc1)C1CC1", "enthalpy_above_the_lowest_of_these_ev": 0.002}
{"isomer": "N#CC/C=C(/c1ccc(Cl)cc1)C1CC1", "enthalpy_above_the_lowest_of_these_ev": 0.000}